**Enthalpies of isomers of C2H6N2O3, calculated (isolated molecules, 298.15 K, from a machine-learned potential, ±1.4 kJ/mol)**

isomer: enthalpy above the lowest of these (kJ/mol)
- C[C@@H](N)O[N+](=O)[O-]: 128
- N[C@@H](CO)[N+](=O)[O-]: 43
- N[C@@H](O)C[N+](=O)[O-]: 35
- C[C@@](N)(O)[N+](=O)[O-]: 0